A relaxed molecule, calculated positions (Å). Atoms in the order of the SMILES, hydrogens last

## CC(=O)NCO[SiH2]N(C)C

Positions:
C1 0.368 -0.015 3.393
C2 0.408 -0.482 1.960
O3 -0.596 -0.827 1.367
N4 1.647 -0.522 1.385
C5 1.808 -0.779 -0.016
O6 1.739 0.412 -0.764
Si7 0.711 0.597 -2.048
N8 -0.945 0.433 -1.743
C9 -1.648 -0.835 -1.829
C10 -1.665 1.422 -0.960
H11 1.345 0.268 3.780
H12 -0.042 -0.815 4.004
H13 -0.307 0.835 3.458
H14 2.408 -0.080 1.870
H15 1.025 -1.483 -0.299
H16 2.785 -1.233 -0.172
H17 1.037 -0.429 -3.058
H18 1.004 1.972 -2.475
H19 -1.790 -1.278 -0.841
H20 -1.088 -1.532 -2.450
H21 -2.629 -0.688 -2.289
H22 -1.809 1.086 0.071
H23 -1.118 2.364 -0.947
H24 -2.648 1.608 -1.401